Reaction thermochemistry, computed (gas phase, 298.15 K, ±0.5 to 1.2 kcal/mol)

reaction	type	ΔH (kcal/mol)	Gibbs energy of reaction (kcal/mol)	log10 K
CNc1cccc(CN(C(N)=O)c2nc(C)sc2N)c1 + O[N+](=O)[O-] -> CNc1ccc([N+](=O)[O-])c(CN(C(N)=O)c2nc(C)sc2N)c1 + O	nitration of the aromatic ring with nitric acid	-30.1	-29.3	21.5
CNC(=O)COc1ccccc1 + C -> CNC(C)=O + COc1ccccc1	exchange of groups with methane	5.1	1.9	-1.4
N#CC1CCN(Cc2ccccc2)CC1 + O[N+](=O)[O-] -> N#CC1CCN(Cc2ccccc2[N+](=O)[O-])CC1 + O	nitration of the aromatic ring with nitric acid	-28.9	-26.9	19.7
CC#CC=CC=NC + Br -> CC#CCC(Br)C=NC	addition of hydrogen bromide to the C=C bond	-10.2	0.3	-0.2
O=C(NCC1CC1)c1cccc(C2CC2)c1 + O[N+](=O)[O-] -> O=C(NCC1CC1)c1cccc(C2CC2)c1[N+](=O)[O-] + O	nitration of the aromatic ring with nitric acid	-25.0	-23.5	17.2
OCC=CCCO + O -> OCCC(O)CCO	addition of water to the C=C bond	-13.6	-2.4	1.7
COc1scnc1Cl + ClCl -> COc1sc(Cl)nc1Cl + Cl	chlorination of the aromatic ring	-26.2	-25.8	18.9
CNC1(C(F)(F)F)CC(N)(NC(C)=O)C([N+](=O)[O-])N1CN + ClCl -> CNC1(C(F)(F)F)CC(N)(NC(C)=O)C([N+](=O)[O-])N1C(N)Cl + Cl	chlorination of a saturated carbon	-30.4	-29.6	21.7